Relaxed molecules, calculated positions (Å). Atoms in the order of the SMILES, hydrogens last

25
C8H14O3
C 1.17 -1.64 2.19
C 0.84 -0.15 2.20
C 1.90 0.63 2.96
C 0.70 0.39 0.79
C -0.52 -0.09 0.05
O -1.42 -0.72 0.56
C -0.62 0.29 -1.43
O 0.29 0.90 -1.96
C -1.87 -0.12 -2.15
C -1.82 0.21 -3.63
O -1.75 1.60 -3.87
H 0.41 -2.21 1.66
H 2.14 -1.80 1.70
H 1.24 -2.03 3.20
H -0.13 -0.02 2.70
H 1.65 1.69 3.02
H 2.00 0.26 3.98
H 2.87 0.54 2.48
H 1.58 0.16 0.18
H 0.65 1.49 0.79
H -2.03 -1.19 -1.98
H -2.72 0.38 -1.67
H -2.73 -0.14 -4.12
H -0.97 -0.31 -4.10
H -0.88 1.88 -3.55

Bonds of each atom but hydrogen, with their lengths:
C1: C2 1.53, H12 1.09, H13 1.10, H14 1.08
C2: C1 1.53, C3 1.52, C4 1.52, H15 1.10
C3: C2 1.52, H16 1.09, H17 1.09, H18 1.09
C4: C2 1.52, C5 1.51, H19 1.10, H20 1.10
C5: C4 1.51, O6 1.21, C7 1.53
O6: C5 1.21
C7: C5 1.53, O8 1.22, C9 1.50
O8: C7 1.22
C9: C7 1.50, C10 1.52, H21 1.10, H22 1.10
C10: C9 1.52, O11 1.41, H23 1.09, H24 1.10
O11: C10 1.41, H25 0.97

Double bonds: C5=O6, C7=O8

SMILES: CC(C)CC(=O)C(=O)CCO


20
C8H9NO2
C -1.76 -2.55 3.08
C -1.27 -1.51 2.17
C -0.86 -0.70 1.39
C -0.40 0.34 0.53
C 0.01 0.22 -0.75
C 0.44 1.33 -1.62
C 1.14 2.51 -1.02
C 1.92 1.53 -1.85
N 0.00 -1.09 -1.41
O 0.28 -2.08 -0.75
O -0.30 -1.09 -2.59
H -1.43 -2.35 4.10
H -1.38 -3.52 2.78
H -2.84 -2.58 3.07
H -0.42 1.34 0.92
H -0.20 1.51 -2.47
H 1.33 2.52 0.04
H 0.92 3.48 -1.45
H 2.59 0.87 -1.33
H 2.23 1.82 -2.84

Bonds of each atom but hydrogen, with their lengths:
C1: C2 1.47, H12 1.09, H13 1.08, H14 1.08
C2: C1 1.47, C3 1.20
C3: C2 1.20, C4 1.43
C4: C3 1.43, C5 1.35, H15 1.07
C5: C4 1.35, C6 1.47, N9 1.47
C6: C5 1.47, C7 1.50, C8 1.51, H16 1.08
C7: C6 1.50, C8 1.50, H17 1.08, H18 1.08
C8: C6 1.51, C7 1.50, H19 1.07, H20 1.08
N9: C5 1.47, O10 1.22, O11 1.22
O10: N9 1.22
O11: N9 1.22

Double bonds: C4=C5, N9=O10
Triple bond: C2#C3

C4=C5 Z: C3 and N9 on the same side

SMILES: CC#C/C=C(/C1CC1)[N+](=O)[O-]


17
C5H5F4NO2
O 0.12 0.92 -2.09
C 0.04 0.24 -1.11
C -0.12 -1.26 -1.09
C -0.20 -1.85 -2.47
F -1.24 -1.39 -3.17
F -0.36 -3.18 -2.37
F 0.90 -1.64 -3.18
O 0.11 0.86 0.11
N 0.02 -0.02 1.21
C 0.08 0.67 2.28
C 0.21 2.15 2.36
F 0.23 2.53 3.68
H -1.03 -1.53 -0.55
H 0.71 -1.72 -0.56
H 0.02 0.10 3.20
H 1.14 2.48 1.88
H -0.63 2.64 1.86

Bonds of each atom but hydrogen, with their lengths:
O1: C2 1.20
C2: O1 1.20, C3 1.51, O8 1.37
C3: C2 1.51, C4 1.50, H13 1.09, H14 1.09
C4: C3 1.50, F5 1.34, F6 1.34, F7 1.33
F5: C4 1.34
F6: C4 1.34
F7: C4 1.33
O8: C2 1.37, N9 1.41
N9: O8 1.41, C10 1.27
C10: N9 1.27, C11 1.49, H15 1.08
C11: C10 1.49, F12 1.37, H16 1.10, H17 1.09
F12: C11 1.37

Double bonds: O1=C2, N9=C10

N9=C10 Z: O8 and C11 on the same side

SMILES: O=C(CC(F)(F)F)O/N=C\CF


21
C8H11NO
N -3.22 1.08 -0.89
C -2.93 0.39 0.37
C -1.48 0.27 0.71
C -0.71 0.79 1.69
C 0.62 0.33 1.45
C 0.57 -0.44 0.33
C 1.57 -1.18 -0.45
C 2.30 -0.48 -1.56
C 3.01 -0.81 -0.29
O -0.72 -0.48 -0.13
H -2.78 0.58 -1.66
H -2.80 2.00 -0.88
H -3.37 -0.60 0.31
H -3.42 0.92 1.18
H -1.05 1.43 2.50
H 1.50 0.52 2.04
H 1.34 -2.22 -0.61
H 2.05 0.56 -1.74
H 2.53 -1.05 -2.45
H 3.73 -1.62 -0.30
H 3.25 0.00 0.38

Bonds of each atom but hydrogen, with their lengths:
N1: C2 1.47, H11 1.02, H12 1.01
C2: N1 1.47, C3 1.49, H13 1.09, H14 1.08
C3: C2 1.49, C4 1.35, O10 1.36
C4: C3 1.35, C5 1.43, H15 1.09
C5: C4 1.43, C6 1.36, H16 1.08
C6: C5 1.36, C7 1.47, O10 1.37
C7: C6 1.47, C8 1.50, C9 1.50, H17 1.08
C8: C7 1.50, C9 1.49, H18 1.08, H19 1.08
C9: C7 1.50, C8 1.49, H20 1.08, H21 1.08
O10: C3 1.36, C6 1.37

Aromatic bonds: C3:C4, C3:O10, C4:C5, C5:C6, C6:O10

SMILES: NCc1ccc(C2CC2)o1